Calculated proton affinities of COC=CC=NC#N (gas phase, 298.15 K, machine-learned potential, ±1.9 kJ/mol)

| ion formed | atom | proton affinity (kJ/mol) |
| --- | --- | --- |
| COC=CC=NC#[NH+] | N | 877.1 |
| COC=CC=[NH+]C#N | N | 869.8 |